## Bond lengths and angles (computed, isolated molecules, atoms numbered as in the SMILES, hydrogens last)

### OC[C@@H](NO)c1nnco1

| bond | length (Å) |
| --- | --- |
| O1-C2 | 1.410 |
| C2-C3 | 1.528 |
| C3-N4 | 1.458 |
| N4-O5 | 1.435 |
| C3-C6 | 1.498 |
| C6:N7 | 1.292 |
| N7:N8 | 1.399 |
| N8:C9 | 1.285 |
| C9:O10 | 1.352 |
| O10:C6 | 1.353 |

| angle | value (degrees) |
| --- | --- |
| O1-C2-C3 | 111.9 |
| C2-C3-N4 | 107.4 |
| C2-C3-C6 | 110.1 |
| N4-C3-C6 | 113.2 |
| C3-N4-O5 | 108.0 |
| C3-C6-N7 | 127.3 |
| C3-C6-O10 | 120.3 |
| N7-C6-O10 | 112.4 |
| C6-N7-N8 | 106.6 |
| N7-N8-C9 | 105.1 |
| N8-C9-O10 | 113.7 |
| C9-O10-C6 | 102.1 |

### OC[C@@H](Nc1cccc2ccc(Cl)nc12)[C@@H]1C[C@H]2CCCC[C@H]2C1

| bond | length (Å) |
| --- | --- |
| O1-C2 | 1.414 |
| C2-C3 | 1.522 |
| C3-N4 | 1.463 |
| N4-C5 | 1.382 |
| C5:C6 | 1.383 |
| C6:C7 | 1.409 |
| C7:C8 | 1.372 |
| C8:C9 | 1.413 |
| C9:C10 | 1.416 |
| C10:C11 | 1.368 |
| C11:C12 | 1.412 |
| C12-Cl13 | 1.736 |
| C12:N14 | 1.297 |
| N14:C15 | 1.363 |
| C3-C16 | 1.529 |
| C16-C17 | 1.553 |
| C17-C18 | 1.537 |
| C18-C19 | 1.526 |
| C19-C20 | 1.526 |
| C20-C21 | 1.525 |
| C21-C22 | 1.525 |
| C22-C23 | 1.528 |
| C23-C24 | 1.527 |
| C15:C5 | 1.430 |
| C24-C16 | 1.545 |
| C15:C9 | 1.413 |
| C23-C18 | 1.535 |

| angle | value (degrees) |
| --- | --- |
| O1-C2-C3 | 111.3 |
| C2-C3-N4 | 109.5 |
| C2-C3-C16 | 112.4 |
| N4-C3-C16 | 111.3 |
| C3-N4-C5 | 121.5 |
| N4-C5-C6 | 124.1 |
| N4-C5-C15 | 117.6 |
| C6-C5-C15 | 118.3 |
| C5-C6-C7 | 120.8 |
| C6-C7-C8 | 121.6 |
| C7-C8-C9 | 119.1 |
| C8-C9-C10 | 123.3 |
| C8-C9-C15 | 119.8 |
| C10-C9-C15 | 116.9 |